Distorted molecules, computed positions (Å) and forces (eV/Å, ±0.009). Atoms in the order of the SMILES, hydrogens last

CC(=O)OC/N=C\C1CC1

Energy above the relaxed shape: 5.352 eV

| atom | x (Å) | y (Å) | z (Å) | Fx (eV/Å) | Fy (eV/Å) | Fz (eV/Å) |
| --- | --- | --- | --- | --- | --- | --- |
| C1 | -1.174 | -2.096 | 3.663 | 1.624 | -2.801 | -4.284 |
| C2 | -0.341 | -1.427 | 2.380 | -18.182 | -8.928 | 0.285 |
| O3 | 0.604 | -0.993 | 2.544 | 17.308 | 8.134 | 1.735 |
| O4 | -1.064 | -1.557 | 1.210 | -0.151 | -1.363 | 1.480 |
| C5 | -0.531 | -0.962 | 0.120 | 3.484 | 4.143 | 1.293 |
| N6 | -0.778 | 0.529 | 0.300 | 1.771 | 0.764 | -3.017 |
| C7 | -0.264 | 1.330 | -0.639 | -0.149 | -1.381 | 1.425 |
| C8 | 0.596 | 1.061 | -1.841 | 0.509 | -8.728 | 6.559 |
| C9 | 0.715 | 1.743 | -2.979 | -7.277 | -0.320 | -11.451 |
| C10 | 1.749 | 1.917 | -2.284 | 11.590 | 3.549 | 10.839 |
| H11 | -1.518 | -3.195 | 3.322 | 0.632 | 2.577 | 0.948 |
| H12 | -1.983 | -1.488 | 3.876 | -1.548 | 0.991 | 0.620 |
| H13 | -0.406 | -2.149 | 4.403 | 0.036 | -0.042 | 0.675 |
| H14 | -1.031 | -1.265 | -0.682 | -2.158 | -1.457 | -3.330 |
| H15 | 0.588 | -1.090 | -0.088 | -1.382 | -0.272 | 0.864 |
| H16 | -0.367 | 2.375 | -0.428 | -0.447 | 0.719 | 0.114 |
| H17 | 0.942 | -0.040 | -1.856 | -0.878 | 1.675 | -0.139 |
| H18 | -0.056 | 2.351 | -3.049 | -2.857 | 4.071 | -0.502 |
| H19 | 0.714 | 1.266 | -3.924 | 0.393 | -0.900 | -0.768 |
| H20 | 2.798 | 1.447 | -2.299 | -2.077 | 0.422 | -0.748 |
| H21 | 1.842 | 2.717 | -1.404 | -0.239 | -0.850 | -2.600 |

C#CCCC(=O)/N=C\CC

Energy above the relaxed shape: 5.745 eV

| atom | x (Å) | y (Å) | z (Å) | Fx (eV/Å) | Fy (eV/Å) | Fz (eV/Å) |
| --- | --- | --- | --- | --- | --- | --- |
| C1 | -1.282 | -1.714 | 2.117 | -2.457 | 1.016 | -6.107 |
| C2 | -1.753 | -1.552 | 0.934 | 2.411 | -0.239 | 4.163 |
| C3 | -2.226 | -1.407 | -0.489 | -1.081 | -5.240 | 1.123 |
| C4 | -1.798 | -0.173 | -1.243 | -5.316 | 0.960 | 7.170 |
| C5 | -0.389 | -0.105 | -1.287 | -7.490 | 14.057 | 3.003 |
| O6 | 0.257 | -0.908 | -1.582 | 10.980 | -12.627 | -4.006 |
| N7 | -0.087 | 1.310 | -1.308 | 4.428 | 4.069 | 2.148 |
| C8 | 0.831 | 2.005 | -0.492 | -4.741 | -10.203 | -0.741 |
| C9 | 1.379 | 0.994 | 0.744 | 3.593 | 8.128 | -1.637 |
| C10 | 2.851 | 0.710 | 0.402 | 3.187 | 0.134 | -0.863 |
| H11 | -1.070 | -1.633 | 3.137 | 0.235 | -0.155 | 0.739 |
| H12 | -1.811 | -2.386 | -1.045 | -0.881 | 1.981 | 1.100 |
| H13 | -3.382 | -1.683 | -0.291 | 2.253 | 1.280 | -1.294 |
| H14 | -2.285 | 0.650 | -0.331 | 1.453 | -1.432 | -3.471 |
| H15 | -2.315 | -0.222 | -2.127 | -0.927 | 0.775 | -2.254 |
| H16 | 1.111 | 2.966 | -0.724 | 0.577 | 2.105 | -0.164 |
| H17 | 0.934 | 0.107 | 0.989 | -2.046 | -1.663 | 0.375 |
| H18 | 1.476 | 1.845 | 1.538 | -0.632 | -2.180 | -0.410 |
| H19 | 2.980 | -0.107 | -0.394 | -0.376 | 1.398 | 0.872 |
| H20 | 3.624 | 1.698 | 0.043 | -2.691 | -2.749 | 1.045 |
| H21 | 3.372 | 0.271 | 1.304 | -0.480 | 0.588 | -0.793 |

C/N=N/CCl

Energy above the relaxed shape: 0.802 eV

| atom | x (Å) | y (Å) | z (Å) | Fx (eV/Å) | Fy (eV/Å) | Fz (eV/Å) |
| --- | --- | --- | --- | --- | --- | --- |
| C1 | -1.178 | -1.147 | 0.779 | -0.012 | -0.069 | -0.103 |
| N2 | -0.639 | 0.016 | 0.082 | -0.073 | 0.208 | 0.083 |
| N3 | 0.573 | -0.093 | -0.154 | 0.706 | 0.344 | 0.160 |
| C4 | 1.077 | 1.081 | -0.862 | 0.880 | 0.298 | 1.106 |
| Cl5 | 2.593 | 1.981 | 0.326 | -2.400 | -1.439 | -1.890 |
| H6 | -1.986 | -1.552 | 0.173 | -0.002 | 0.005 | 0.011 |
| H7 | -1.607 | -0.798 | 1.716 | 0.007 | 0.038 | -0.020 |
| H8 | -0.411 | -1.898 | 0.958 | 0.009 | 0.005 | -0.006 |
| H9 | 0.291 | 1.810 | -1.037 | 0.317 | 0.382 | 0.369 |
| H10 | 1.541 | 0.750 | -1.785 | 0.567 | 0.228 | 0.289 |

CN(C)COC(=S)CC1CC1

Energy above the relaxed shape: 0.370 eV

| atom | x (Å) | y (Å) | z (Å) | Fx (eV/Å) | Fy (eV/Å) | Fz (eV/Å) |
| --- | --- | --- | --- | --- | --- | --- |
| C1 | -1.173 | -0.337 | -3.175 | 0.009 | -0.022 | 0.011 |
| N2 | 0.216 | -0.216 | -2.763 | -0.004 | -0.045 | 0.060 |
| C3 | 0.611 | 1.168 | -2.565 | 0.026 | 0.006 | -0.010 |
| C4 | 0.568 | -1.065 | -1.697 | 0.099 | -0.026 | -0.245 |
| O5 | -0.161 | -0.672 | -0.483 | 0.256 | -0.547 | 0.647 |
| C6 | 0.068 | -1.343 | 0.636 | 1.866 | -2.203 | -0.094 |
| S7 | 1.186 | -2.742 | 0.806 | -2.420 | 3.067 | -0.431 |
| C8 | -0.712 | -0.742 | 1.772 | 0.149 | -0.244 | 0.034 |
| C9 | -0.162 | 0.617 | 2.138 | 0.052 | 0.034 | -0.012 |
| C10 | -0.281 | 1.087 | 3.558 | 0.004 | -0.027 | 0.010 |
| C11 | 1.060 | 0.682 | 3.007 | 0.002 | 0.038 | 0.005 |
| H12 | -1.868 | 0.075 | -2.434 | -0.009 | 0.006 | -0.003 |
| H13 | -1.414 | -1.387 | -3.331 | 0.001 | 0.003 | -0.003 |
| H14 | -1.314 | 0.192 | -4.114 | -0.002 | 0.010 | -0.012 |
| H15 | 0.008 | 1.671 | -1.801 | -0.004 | 0.011 | 0.003 |
| H16 | 0.500 | 1.708 | -3.504 | -0.002 | -0.003 | 0.013 |
| H17 | 1.656 | 1.207 | -2.265 | -0.007 | -0.001 | -0.010 |
| H18 | 0.302 | -2.098 | -1.911 | -0.007 | 0.014 | 0.045 |
| H19 | 1.629 | -0.994 | -1.468 | -0.016 | -0.002 | 0.039 |
| H20 | -1.757 | -0.654 | 1.467 | 0.013 | -0.023 | -0.027 |
| H21 | -0.651 | -1.412 | 2.627 | 0.005 | -0.006 | -0.004 |
| H22 | -0.251 | 1.370 | 1.368 | -0.003 | -0.009 | -0.008 |
| H23 | -0.754 | 0.420 | 4.264 | 0.001 | 0.003 | 0.000 |
| H24 | -0.463 | 2.137 | 3.731 | -0.004 | -0.004 | -0.005 |
| H25 | 1.784 | 1.459 | 2.814 | -0.013 | -0.011 | -0.003 |
| H26 | 1.476 | -0.259 | 3.336 | 0.007 | -0.017 | -0.002 |